Computed geometry (gas phase, Å, at the energy minimum):

26
C8H15NO2
H 1.4195 1.6688 -0.9955
C -2.2331 -0.1025 0.7853
H 2.1545 -0.3833 -2.1681
H -0.0113 0.4176 2.6383
C -0.7198 -0.1805 0.6559
O -2.7120 1.1522 0.6383
H 3.2588 0.0359 -0.8635
H -0.4489 -1.8132 1.8238
C -0.5647 -0.5905 -1.8801
C 1.4145 0.8548 1.0174
H -0.7436 -2.1768 0.2841
H -0.2633 -0.1395 -2.8251
N -0.2330 -1.5322 0.8748
H 2.0154 0.0277 1.3930
H -0.0428 -1.5415 -1.7878
C -0.2514 0.3398 -0.7205
C 0.0050 0.7753 1.6078
C 1.2448 0.7052 -0.5125
H -3.6706 1.0832 0.7280
O -2.9600 -1.0425 0.9829
C 2.2427 -0.2923 -1.0857
H -1.6360 -0.7912 -1.9389
H 1.9174 1.7813 1.2910
H -0.7934 1.2735 -0.8820
H 2.0989 -1.2752 -0.6392
H -0.4877 1.7462 1.5780

Structure: C[C@@H]1CC[C@@](N)(C(=O)O)[C@@H]1C

26
C8H15NO2
C 1.1183 0.9265 0.0865
H -0.6645 -0.1226 1.9628
O -2.7253 -1.5170 -0.2542
C -1.5825 -1.5919 -0.6232
C 0.5498 -0.4984 0.1952
H -2.0715 0.8098 0.1416
H 2.4814 2.3272 0.9948
C 2.0776 1.3339 1.1911
H -1.6840 -3.4520 -0.7718
H 2.9181 0.6421 1.2636
H 0.3600 -1.3690 -2.3710
H -0.7663 -0.2963 -2.8594
H -1.6890 1.3108 -1.4911
C -0.6087 -0.4430 -0.8242
N -0.0403 -0.4605 -2.1733
H 0.0524 2.6869 -0.6375
C -0.1327 1.8168 -0.0101
H 1.5806 1.3664 2.1610
C -1.2570 0.9216 -0.5698
C 0.0662 -0.8459 1.5984
H 1.6416 0.9784 -0.8679
O -1.0052 -2.7818 -0.9196
H -0.4044 2.1898 0.9787
H -0.3982 -1.8314 1.6265
H 0.8999 -0.8585 2.2978
H 1.2839 -1.2416 -0.1249

Structure: C[C@@H]1CC[C@](N)(C(=O)O)[C@@H]1C